Electron affinities of radicals (calculated, isolated molecules, 298.15 K, from a machine-learned potential, ±0.5 kcal/mol)

radical,anion,electron affinity (kcal/mol)
[C]#CC=C=CC(F)(F)F,[C-]#CC=C=CC(F)(F)F,81.9